**Calculated isomers of C10H17BO4 (isolated molecules, 298.15 K, machine-learned potential, ±0.2 kcal/mol)**

isomer                                          relative enthalpy (kcal/mol)
O=C(O)[C@@H]1CCC[C@H](B(O)O)[C@@H]2CC[C@H]21    0.0
O=C(O)[C@@H]1CCC[C@@H](B(O)O)[C@@H]2CC[C@@H]21  0.2
O=C(O)[C@@H]1CCC[C@@H](B(O)O)[C@H]2CC[C@@H]21   1.2
O=C(O)[C@@H]1CCC[C@H](B(O)O)[C@@H]2CC[C@@H]21   1.6